## Conformers (computed, gas phase, atoms numbered as in the SMILES, hydrogens last, from a machine-learned potential, ±0.004 eV)

### CC(=O)N[C@H]1C[C@H]([C@@](C)(O)c2nnno2)N1

conformer: shape | energy above the lowest (eV)
- 1: C1-C2-N4-C5 -174°; C2-N4-C5-C6 -165°; C6-C7-C8-C9 -177°; C7-C8-O10-H28 -37°; C7-C8-C11-N12 13°; hydrogen bond O10-H···N16 2.10 Å | 0.000
- 2: C1-C2-N4-C5 -174°; C2-N4-C5-C6 -163°; C6-C7-C8-C9 -177°; C7-C8-O10-H28 -37°; C7-C8-C11-N12 -93°; hydrogen bond O10-H···N16 2.11 Å | 0.071
- 3: C1-C2-N4-C5 177°; C2-N4-C5-C6 107°; C6-C7-C8-C9 74°; C7-C8-O10-H28 97°; C7-C8-C11-N12 -95°; hydrogen bond O10-H···N12 2.19 Å | 0.097
- 4: C1-C2-N4-C5 -10°; C2-N4-C5-C6 174°; C6-C7-C8-C9 -177°; C7-C8-O10-H28 -41°; C7-C8-C11-N12 16°; hydrogen bond O10-H···N16 2.13 Å | 0.112
- 5: C1-C2-N4-C5 -178°; C2-N4-C5-C6 -52°; C6-C7-C8-C9 -165°; C7-C8-O10-H28 107°; C7-C8-C11-N12 -110°; hydrogen bond O10-H···N12 2.15 Å | 0.126

### CC(=O)N[C@H]1C[C@@H]([C@@](C)(O)c2nnno2)N1

- 1: C1-C2-N4-C5 -178°; C2-N4-C5-C6 -53°; C6-C7-C8-C9 -78°; C7-C8-O10-H28 29°; C7-C8-C11-N12 17°; hydrogen bond O10-H···O3 1.88 Å | 0.000
- 2: C1-C2-N4-C5 176°; C2-N4-C5-C6 157°; C6-C7-C8-C9 -62°; C7-C8-O10-H28 38°; C7-C8-C11-N12 99°; hydrogen bond O10-H···N16 2.12 Å | 0.021
- 3: C1-C2-N4-C5 175°; C2-N4-C5-C6 159°; C6-C7-C8-C9 -176°; C7-C8-O10-H28 72°; C7-C8-C11-N12 -80° | 0.117
- 4: C1-C2-N4-C5 -180°; C2-N4-C5-C6 -58°; C6-C7-C8-C9 -82°; C7-C8-O10-H28 34°; C7-C8-C11-N12 90°; hydrogen bond O10-H···O3 1.80 Å | 0.174
- 5: C1-C2-N4-C5 173°; C2-N4-C5-C6 135°; C6-C7-C8-C9 56°; C7-C8-O10-H28 84°; C7-C8-C11-N12 -98°; hydrogen bond O10-H···N12 2.28 Å | 0.187

### CC(=O)N[C@H]1C[C@H](C(F)(F)F)C[C@](CN)(C(=O)S)[C@@H]1C

- 1: C1-C2-N4-C5 -171°; C2-N4-C5-C6 158°; C6-C7-C8-F9 -60°; C12-C13-C14-N15 -62°; C13-C14-N15-H33 -79°; N4 on C5 axial; C8 on C7 equatorial; C14 on C13 axial; C16 on C13 equatorial; C20 on C19 axial | 0.000
- 2: C1-C2-N4-C5 -17°; C2-N4-C5-C6 168°; C6-C7-C8-F9 59°; C12-C13-C14-N15 165°; C13-C14-N15-H33 -123°; N4 on C5 axial; C8 on C7 equatorial; C14 on C13 axial; C16 on C13 equatorial; C20 on C19 axial | 0.120
- 3: C1-C2-N4-C5 -176°; C2-N4-C5-C6 -65°; C6-C7-C8-F9 -60°; C12-C13-C14-N15 63°; C13-C14-N15-H33 78° | 0.155
- 4: C1-C2-N4-C5 -177°; C2-N4-C5-C6 139°; C6-C7-C8-F9 54°; C12-C13-C14-N15 -57°; C13-C14-N15-H33 157° | 0.183
- 5: C1-C2-N4-C5 -178°; C2-N4-C5-C6 -65°; C6-C7-C8-F9 179°; C12-C13-C14-N15 -162°; C13-C14-N15-H33 -160°; N4 on C5 equatorial; C8 on C7 axial; C14 on C13 equatorial; C16 on C13 axial; C20 on C19 equatorial | 0.199

### CC(=O)N[C@H]1C[C@H](C(F)(F)F)C[C@@](CN)(C(=O)S)[C@H]1C

- 1: C1-C2-N4-C5 178°; C2-N4-C5-C6 86°; C6-C7-C8-F9 179°; C12-C13-C14-N15 -67°; C13-C14-N15-H33 -88°; N4 on C5 axial; C8 on C7 equatorial; C14 on C13 equatorial; C16 on C13 axial; C20 on C19 equatorial; hydrogen bond N4-H···O17 1.91 Å | 0.000
- 2: C1-C2-N4-C5 -179°; C2-N4-C5-C6 82°; C6-C7-C8-F9 -61°; C12-C13-C14-N15 -64°; C13-C14-N15-H33 97°; N4 on C5 axial; C8 on C7 equatorial; C14 on C13 equatorial; C16 on C13 axial; C20 on C19 equatorial; hydrogen bond N4-H···O17 1.92 Å | 0.019
- 3: C1-C2-N4-C5 177°; C2-N4-C5-C6 79°; C6-C7-C8-F9 58°; C12-C13-C14-N15 161°; C13-C14-N15-H33 161°; N4 on C5 axial; C8 on C7 equatorial; C14 on C13 equatorial; C16 on C13 axial; C20 on C19 equatorial; hydrogen bond N4-H···O17 1.92 Å | 0.126
- 4: C1-C2-N4-C5 179°; C2-N4-C5-C6 160°; C6-C7-C8-F9 175°; C12-C13-C14-N15 -61°; C13-C14-N15-H33 163°; hydrogen bond N15-H···O3 2.23 Å | 0.135
- 5: C1-C2-N4-C5 -2°; C2-N4-C5-C6 126°; C6-C7-C8-F9 -61°; C12-C13-C14-N15 -65°; C13-C14-N15-H33 150°; N4 on C5 axial; C8 on C7 equatorial; C14 on C13 equatorial; C16 on C13 axial; C20 on C19 equatorial | 0.238

### CC(=O)N[C@H]1C[C@H](C(F)F)CC[C@H]1NN

- 1: C1-C2-N4-C5 -179°; C2-N4-C5-C6 77°; C6-C7-C8-F9 -73°; C12-C13-N14-N15 -161°; C13-N14-N15-H31 -162°; N4 on C5 equatorial; C8 on C7 axial; N14 on C13 axial | 0.000
- 2: C1-C2-N4-C5 179°; C2-N4-C5-C6 84°; C6-C7-C8-F9 -178°; C12-C13-N14-N15 -162°; C13-N14-N15-H31 -162°; N4 on C5 equatorial; C8 on C7 axial; N14 on C13 axial | 0.014
- 3: C1-C2-N4-C5 -173°; C2-N4-C5-C6 88°; C6-C7-C8-F9 60°; C12-C13-N14-N15 -57°; C13-N14-N15-H31 -149°; N4 on C5 axial; C8 on C7 equatorial; N14 on C13 equatorial | 0.098
- 4: C1-C2-N4-C5 -176°; C2-N4-C5-C6 82°; C6-C7-C8-F9 -69°; C12-C13-N14-N15 -167°; C13-N14-N15-H31 83° | 0.163
- 5: C1-C2-N4-C5 -179°; C2-N4-C5-C6 78°; C6-C7-C8-F9 -175°; C12-C13-N14-N15 -63°; C13-N14-N15-H31 33° | 0.199

### CC(=O)N[C@H]1C[C@H](C(N)=O)[C@H](CO)N1

- 1: C1-C2-N4-C5 169°; C2-N4-C5-C6 73°; C6-C7-C8-N9 128°; C7-C8-N9-H23 -8°; C7-C11-C12-O13 -68°; hydrogen bond O13-H···O10 1.88 Å; hydrogen bond N14-H···O13 2.26 Å | 0.000
- 2: C1-C2-N4-C5 174°; C2-N4-C5-C6 66°; C6-C7-C8-N9 149°; C7-C8-N9-H23 18°; C7-C11-C12-O13 57° | 0.126
- 3: C1-C2-N4-C5 171°; C2-N4-C5-C6 75°; C6-C7-C8-N9 38°; C7-C8-N9-H23 178°; C7-C11-C12-O13 94°; hydrogen bond O13-H···O10 1.85 Å | 0.132
- 4: C1-C2-N4-C5 172°; C2-N4-C5-C6 78°; C6-C7-C8-N9 146°; C7-C8-N9-H23 -11°; C7-C11-C12-O13 -171° | 0.171
- 5: C1-C2-N4-C5 172°; C2-N4-C5-C6 76°; C6-C7-C8-N9 22°; C7-C8-N9-H23 1°; C7-C11-C12-O13 -167° | 0.177